Bond dissociation enthalpy by substituent (calculated, gas phase, 298.15 K, ±0.6 kcal/mol):

substituent	molecule	product	bond dissociation enthalpy (kcal/mol)
cyclopropyl	COC(=O)CCc1cccc(C2CC2)c1	[CH2]CC(=O)OC + [c]1cccc(C2CC2)c1	103.1
aminomethyl	COC(=O)CCc1cccc(CN)c1	[CH2]CC(=O)OC + NCc1c[c]ccc1	103.5
bromo	COC(=O)CCc1cccc(Br)c1	[CH2]CC(=O)OC + Brc1c[c]ccc1	103.6
chloro	COC(=O)CCc1cccc(Cl)c1	[CH2]CC(=O)OC + Clc1c[c]ccc1	103.6
hydroxy	COC(=O)CCc1cccc(O)c1	[CH2]CC(=O)OC + Oc1c[c]ccc1	103.7
methylthio	COC(=O)CCc1cccc(SC)c1	[CH2]CC(=O)OC + CSc1c[c]ccc1	103.7
nitro	COC(=O)CCc1cccc([N+](=O)[O-])c1	[CH2]CC(=O)OC + O=[N+]([O-])c1c[c]ccc1	104.6
acetoxy	COC(=O)CCc1cccc(OC(C)=O)c1	[CH2]CC(=O)OC + CC(=O)Oc1c[c]ccc1	105.0